## Interaction energies, computed (gas phase, molecules kept rigid in the shapes that they have in contact, zero with the same shapes far apart, ±0.4 kJ/mol)

### C=NCO and CO (methanol), N···H

distance (Å)	energy (kJ/mol)
1.59	-16.8
1.79	-38.1
1.99	-43.0
2.19	-40.3
2.39	-34.7
2.69	-25.7
2.99	-18.1
3.49	-9.8
3.99	-5.4
4.99	-1.8
5.99	-0.7
7.99	-0.2

### N#CCCN=O and C1CCOC1 (tetrahydrofuran), C···O

distance (Å)	energy (kJ/mol)
2.64	-19.2
2.84	-27.9
3.04	-30.0
3.24	-28.7
3.44	-26.0
3.74	-21.1
4.04	-16.7
4.54	-10.9
5.04	-7.2
6.04	-3.3
7.04	-1.7
9.04	-0.6

### N#C[C@@H](O)CF and COC=O (methyl formate), H···O

distance (Å)	energy (kJ/mol)
1.42	-11.8
1.62	-34.9
1.82	-39.8
2.02	-37.3
2.22	-32.2
2.52	-24.4
2.82	-18.1
3.32	-11.2
3.82	-7.2
4.82	-3.4
5.82	-1.8
7.82	-0.8

### CCO (ethanol) and NC(N)=O (urea), H···O

distance (Å)	energy (kJ/mol)
1.47	-18.1
1.67	-41.3
1.87	-46.4
2.07	-43.6
2.27	-37.9
2.57	-28.6
2.87	-20.8
3.37	-12.1
3.87	-7.3
4.87	-3.1
5.87	-1.6
7.87	-0.6